**Bond lengths and angles, computed (gas phase, atoms numbered as in the SMILES, hydrogens last)**

O=Cc1cnn[nH]1

{"bond": "O1=C2", "length_angstrom": 1.212}
{"bond": "C2-C3", "length_angstrom": 1.458}
{"bond": "C3:C4", "length_angstrom": 1.377}
{"bond": "C4:N5", "length_angstrom": 1.357}
{"bond": "N5:N6", "length_angstrom": 1.309}
{"bond": "N6:N7", "length_angstrom": 1.330}
{"bond": "N7:C3", "length_angstrom": 1.352}

{"angle": "O1-C2-C3", "value_degrees": 122.4}
{"angle": "C2-C3-C4", "value_degrees": 134.0}
{"angle": "C2-C3-N7", "value_degrees": 122.5}
{"angle": "C4-C3-N7", "value_degrees": 103.5}
{"angle": "C3-C4-N5", "value_degrees": 108.7}
{"angle": "C4-N5-N6", "value_degrees": 108.7}
{"angle": "N5-N6-N7", "value_degrees": 107.5}
{"angle": "N6-N7-C3", "value_degrees": 111.6}

O=Cc1cnnc2nnc(NC[C@H]3CC[C@H](Cl)C3)c(O)c12

{"bond": "O1=C2", "length_angstrom": 1.219}
{"bond": "C2-C3", "length_angstrom": 1.467}
{"bond": "C3:C4", "length_angstrom": 1.370}
{"bond": "C4:N5", "length_angstrom": 1.367}
{"bond": "N5:N6", "length_angstrom": 1.293}
{"bond": "N6:C7", "length_angstrom": 1.367}
{"bond": "C7:N8", "length_angstrom": 1.348}
{"bond": "N8:N9", "length_angstrom": 1.305}
{"bond": "N9:C10", "length_angstrom": 1.352}
{"bond": "C10-N11", "length_angstrom": 1.349}
{"bond": "N11-C12", "length_angstrom": 1.452}
{"bond": "C12-C13", "length_angstrom": 1.525}
{"bond": "C13-C14", "length_angstrom": 1.552}
{"bond": "C14-C15", "length_angstrom": 1.535}
{"bond": "C15-C16", "length_angstrom": 1.520}
{"bond": "C16-Cl17", "length_angstrom": 1.803}
{"bond": "C16-C18", "length_angstrom": 1.518}
{"bond": "C10:C19", "length_angstrom": 1.409}
{"bond": "C19-O20", "length_angstrom": 1.341}
{"bond": "C19:C21", "length_angstrom": 1.389}
{"bond": "C21:C3", "length_angstrom": 1.436}
{"bond": "C21:C7", "length_angstrom": 1.427}
{"bond": "C18-C13", "length_angstrom": 1.537}

{"angle": "O1-C2-C3", "value_degrees": 126.7}
{"angle": "C2-C3-C4", "value_degrees": 115.1}
{"angle": "C2-C3-C21", "value_degrees": 127.8}
{"angle": "C4-C3-C21", "value_degrees": 117.1}
{"angle": "C3-C4-N5", "value_degrees": 125.5}
{"angle": "C4-N5-N6", "value_degrees": 118.7}
{"angle": "N5-N6-C7", "value_degrees": 120.7}
{"angle": "N6-C7-N8", "value_degrees": 112.2}
{"angle": "N6-C7-C21", "value_degrees": 123.8}
{"angle": "N8-C7-C21", "value_degrees": 124.0}
{"angle": "C7-N8-N9", "value_degrees": 119.0}
{"angle": "N8-N9-C10", "value_degrees": 121.0}
{"angle": "N9-C10-N11", "value_degrees": 118.2}
{"angle": "N9-C10-C19", "value_degrees": 123.1}

O=Cc1cnncc1C[C@H]1CC[C@H]1OC(F)(F)F

{"bond": "O1=C2", "length_angstrom": 1.210}
{"bond": "C2-C3", "length_angstrom": 1.481}
{"bond": "C3:C4", "length_angstrom": 1.398}
{"bond": "C4:N5", "length_angstrom": 1.327}
{"bond": "N5:N6", "length_angstrom": 1.333}
{"bond": "N6:C7", "length_angstrom": 1.330}
{"bond": "C7:C8", "length_angstrom": 1.400}
{"bond": "C8-C9", "length_angstrom": 1.500}
{"bond": "C9-C10", "length_angstrom": 1.520}
{"bond": "C10-C11", "length_angstrom": 1.545}
{"bond": "C11-C12", "length_angstrom": 1.546}
{"bond": "C12-C13", "length_angstrom": 1.538}
{"bond": "C13-O14", "length_angstrom": 1.443}
{"bond": "O14-C15", "length_angstrom": 1.338}
{"bond": "C15-F16", "length_angstrom": 1.338}
{"bond": "C15-F17", "length_angstrom": 1.337}
{"bond": "C15-F18", "length_angstrom": 1.322}
{"bond": "C8:C3", "length_angstrom": 1.391}
{"bond": "C13-C10", "length_angstrom": 1.541}

{"angle": "O1-C2-C3", "value_degrees": 125.3}
{"angle": "C2-C3-C4", "value_degrees": 117.2}
{"angle": "C2-C3-C8", "value_degrees": 125.4}
{"angle": "C4-C3-C8", "value_degrees": 117.4}
{"angle": "C3-C4-N5", "value_degrees": 124.8}
{"angle": "C4-N5-N6", "value_degrees": 118.2}
{"angle": "N5-N6-C7", "value_degrees": 119.6}
{"angle": "N6-C7-C8", "value_degrees": 125.3}
{"angle": "C7-C8-C9", "value_degrees": 120.2}
{"angle": "C7-C8-C3", "value_degrees": 114.7}
{"angle": "C9-C8-C3", "value_degrees": 125.1}
{"angle": "C8-C9-C10", "value_degrees": 112.1}
{"angle": "C9-C10-C11", "value_degrees": 119.0}
{"angle": "C9-C10-C13", "value_degrees": 119.5}